Conformers, computed (isolated molecules, atoms numbered as in the SMILES, hydrogens last, ±0.004 eV)

CC/C=C\OCOC(F)(F)F:

| conformer | shape | relative energy (eV) |
| --- | --- | --- |
| 1 | C1-C2-C3-C4 118°; C3-C4-O5-C6 -152°; C4-O5-C6-O7 68°; O5-C6-O7-C8 69°; C6-O7-C8-F9 -72° | 0.000 |
| 2 | C1-C2-C3-C4 117°; C3-C4-O5-C6 -153°; C4-O5-C6-O7 67°; O5-C6-O7-C8 73°; C6-O7-C8-F9 52° | 0.001 |
| 3 | C1-C2-C3-C4 114°; C3-C4-O5-C6 154°; C4-O5-C6-O7 -68°; O5-C6-O7-C8 -76°; C6-O7-C8-F9 -174° | 0.012 |
| 4 | C1-C2-C3-C4 -119°; C3-C4-O5-C6 -162°; C4-O5-C6-O7 74°; O5-C6-O7-C8 -134°; C6-O7-C8-F9 60° | 0.061 |
| 5 | C1-C2-C3-C4 4°; C3-C4-O5-C6 -164°; C4-O5-C6-O7 69°; O5-C6-O7-C8 76°; C6-O7-C8-F9 -67° | 0.100 |

Nc1cccc(NC(=O)C(=O)c2ccc(O)cc2)c1:

| conformer | shape | relative energy (eV) |
| --- | --- | --- |
| 1 | H20-N1-C2-C3 -27°; C5-C6-N7-C8 180°; C6-N7-C8-O9 0°; N7-C8-C10-O11 9°; C8-C10-C12-C13 9°; hydrogen bond N7-H···O11 2.04 Å | 0.000 |
| 2 | H20-N1-C2-C3 -27°; C5-C6-N7-C8 -178°; C6-N7-C8-O9 -1°; N7-C8-C10-O11 11°; C8-C10-C12-C13 12°; hydrogen bond N7-H···O11 2.06 Å | 0.007 |
| 3 | H20-N1-C2-C3 156°; C5-C6-N7-C8 -1°; C6-N7-C8-O9 0°; N7-C8-C10-O11 8°; C8-C10-C12-C13 14°; hydrogen bond N7-H···O11 2.05 Å | 0.028 |
| 4 | H20-N1-C2-C3 157°; C5-C6-N7-C8 0°; C6-N7-C8-O9 0°; N7-C8-C10-O11 12°; C8-C10-C12-C13 15°; hydrogen bond N7-H···O11 2.07 Å | 0.037 |

c1ncc(OCc2cn[nH]c2)nn1:

| conformer | shape | relative energy (eV) |
| --- | --- | --- |
| 1 | C3-C4-O5-C6 -175°; C4-O5-C6-C7 76°; O5-C6-C7-C8 85° | 0.000 |
| 2 | C3-C4-O5-C6 -176°; C4-O5-C6-C7 78°; O5-C6-C7-C8 -89° | 0.042 |
| 3 | C3-C4-O5-C6 -175°; C4-O5-C6-C7 77°; O5-C6-C7-C8 -93° | 0.042 |
| 4 | C3-C4-O5-C6 -179°; C4-O5-C6-C7 -180°; O5-C6-C7-C8 91° | 0.065 |